Isomers (computed, gas phase, 298.15 K)

C12H18S (±0.6 kcal/mol):

| isomer | enthalpy above the lowest of these (kcal/mol) |
| --- | --- |
| CS[C@H](c1ccccc1)C(C)(C)C | 0.0 |
| CSC[C@H](C)CCc1ccccc1 | 2.3 |
| CSC(C)(C)CCc1ccccc1 | 0.8 |

C10H5FO (±0.5 kcal/mol):

| isomer | enthalpy above the lowest of these (kcal/mol) |
| --- | --- |
| C#Cc1ccc2cc(F)oc2c1 | 1.0 |
| C#Cc1cc2ccc(F)cc2o1 | 0.0 |

C8H12FNO (±0.2 kcal/mol):

| isomer | enthalpy above the lowest of these (kcal/mol) |
| --- | --- |
| CC#CC/C(=N\CCF)OC | 0.0 |
| CC#CC/C(=N/CCF)OC | 4.4 |